Torsional profiles, computed (gas phase, the rest relaxed at each angle, atoms numbered as in the SMILES, hydrogens last, ±0.1 kcal/mol):

CC(=C=O)CO:

C1-C2-C5-O6 angle (degrees): torsional energy (kcal/mol)
-150: 1.9
-120: 2.5
-90: 0.9
-60: 0.0
-30: 2.2
0: 4.6
30: 2.2
60: 0.0
90: 0.9
120: 2.5
150: 1.9
180: 1.4

O=[N+]([O-])c1ccc([C@@H]2C=CC3=CC=C[C@@H]32)cc1:

C6-C7-C8-C9 angle (degrees): torsional energy (kcal/mol)
-150: 0.1
-120: 0.0
-90: 0.7
-60: 3.0
-30: 4.1
0: 1.5
30: 0.2
60: 0.0
90: 0.8
120: 3.1
150: 4.3
180: 1.5

O=C1CC[C@@H](CCl)N1:

C4-C5-C6-Cl7 angle (degrees): torsional energy (kcal/mol)
-150: 2.5
-120: 4.8
-90: 2.4
-60: 1.0
-30: 4.2
0: 6.6
30: 3.9
60: 1.6
90: 4.2
120: 6.5
150: 2.8
180: 0.0

P/C=C/c1ccncc1:

C2-C3-C4-C5 angle (degrees): torsional energy (kcal/mol)
-150: 0.2
-120: 2.1
-90: 3.8
-60: 2.1
-30: 0.2
0: 0.0
30: 0.2
60: 2.1
90: 3.8
120: 2.1
150: 0.2
180: 0.0